Computed positions (Å), relaxed molecules. Atoms in no particular order

atom x y z
Cl1 -0.564 -0.833 -2.454
H2 0.618 -2.199 -0.395
C3 -1.004 1.568 -1.330
C4 1.146 -1.724 1.590
C5 -0.458 0.218 -1.104
C6 0.078 -0.152 0.076
H7 1.558 -2.696 1.814
N8 -0.848 3.213 0.723
H9 0.093 0.595 0.863
C10 -0.915 2.485 -0.174
H11 1.164 -0.979 2.374
C12 0.631 -1.448 0.383
O13 -1.496 1.952 -2.361

Bonds of each atom but hydrogen, with their lengths:
Cl1: C5 1.714
C3: C5 1.474, C10 1.478, O13 1.205
C4: H7 1.079, H11 1.082, C12 1.341
C5: Cl1 1.714, C3 1.474, C6 1.348
C6: C5 1.348, H9 1.085, C12 1.442
N8: C10 1.157
C10: C3 1.478, N8 1.157
C12: H2 1.081, C4 1.341, C6 1.442
O13: C3 1.205

Double bonds: C3=O13, C4=C12, C5=C6
Triple bond: N8#C10

SMILES: C=C/C=C(\Cl)C(=O)C#N

Atoms in the order of the SMILES: C4, C12, C6, C5, Cl1, C3, O13, C10, N8

atom x y z
H1 -0.331 -1.575 0.256
H2 0.951 1.073 -3.365
F3 -0.164 -0.779 3.323
C4 0.140 0.084 -1.798
F5 1.420 -1.710 2.191
H6 -1.881 -0.345 -1.319
O7 0.804 1.245 0.929
H8 -0.412 1.860 -2.670
C9 -1.034 0.145 -0.836
H10 -1.577 -0.670 1.100
N11 0.143 1.033 -2.770
C12 -0.701 -0.569 0.458
F13 1.754 0.189 3.153
C14 0.358 0.170 1.228
O15 0.977 -0.795 -1.734
H16 -1.315 1.181 -0.647
C17 0.866 -0.537 2.502

Bonds of each atom but hydrogen, with their lengths:
F3: C17 1.339
C4: C9 1.519, N11 1.358, O15 1.215
F5: C17 1.334
O7: C14 1.202
C9: C4 1.519, H6 1.091, C12 1.515, H16 1.090
N11: H2 1.004, C4 1.358, H8 1.001
C12: H1 1.091, C9 1.515, H10 1.091, C14 1.503
F13: C17 1.319
C14: O7 1.202, C12 1.503, C17 1.543
O15: C4 1.215
C17: F3 1.339, F5 1.334, F13 1.319, C14 1.543

Double bonds: C4=O15, O7=C14

SMILES: NC(=O)CCC(=O)C(F)(F)F

Atoms in the order of the SMILES: N11, C4, O15, C9, C12, C14, O7, C17, F5, F13, F3

atom x y z
C1 -0.728 0.022 -0.325
H2 -1.111 2.684 0.309
H3 2.003 -1.923 1.287
C4 1.023 -1.818 0.826
H5 0.963 -2.423 -0.074
H6 -0.762 -0.643 -1.189
H7 0.243 -2.079 1.537
Si8 -1.123 1.794 -0.860
O9 0.875 0.648 1.612
H10 -0.164 2.242 -1.878
S11 0.875 -0.111 0.396
H12 -1.456 -0.306 0.419
O13 1.842 0.171 -0.624
H14 -2.479 1.740 -1.437

Bonds of each atom but hydrogen, with their lengths:
C1: H6 1.091, Si8 1.893, S11 1.763, H12 1.091
C4: H3 1.088, H5 1.086, H7 1.087, S11 1.767
Si8: C1 1.893, H2 1.469, H10 1.469, H14 1.475
O9: S11 1.433
S11: C1 1.763, C4 1.767, O9 1.433, O13 1.434
O13: S11 1.434

Double bonds: O9=S11, S11=O13

SMILES: CS(=O)(=O)C[SiH3]

Atoms in the order of the SMILES: C4, S11, O9, O13, C1, Si8

atom x y z
C1 -0.811 -0.581 -1.213
C2 2.175 1.785 -0.564
H3 -3.659 -2.175 1.009
C4 -0.971 -0.385 1.555
O5 4.036 0.372 -1.074
H6 -0.730 -0.647 -2.288
C7 -1.801 -1.261 -0.538
O8 1.287 0.859 -2.484
H9 0.716 0.910 1.428
H10 -3.080 -1.573 2.465
H11 -1.037 -0.312 2.632
C12 1.161 0.893 -1.274
C13 -1.896 -1.170 0.860
C14 3.648 1.480 -0.809
N15 -2.855 -1.893 1.540
H16 4.321 2.335 -0.633
C17 0.113 0.208 -0.519
C18 0.021 0.296 0.873
O19 1.872 2.738 0.115
H20 -2.509 -1.875 -1.080

Bonds of each atom but hydrogen, with their lengths:
C1: H6 1.080, C7 1.378, C17 1.399
C2: C12 1.526, C14 1.524, O19 1.209
C4: H11 1.081, C13 1.398, C18 1.383
O5: C14 1.204
C7: C1 1.378, C13 1.404, H20 1.083
O8: C12 1.217
C12: C2 1.526, O8 1.217, C17 1.462
C13: C4 1.398, C7 1.404, N15 1.380
C14: C2 1.524, O5 1.204, H16 1.102
N15: H3 1.004, H10 1.004, C13 1.380
C17: C1 1.399, C12 1.462, C18 1.398
C18: C4 1.383, H9 1.081, C17 1.398
O19: C2 1.209

Double bonds: C2=O19, O5=C14, O8=C12
Aromatic bonds: C1:C7, C1:C17, C4:C13, C4:C18, C7:C13, C17:C18

SMILES: Nc1ccc(C(=O)C(=O)C=O)cc1

Atoms in the order of the SMILES: N15, C13, C7, C1, C17, C12, O8, C2, O19, C14, O5, C18, C4

atom x y z
N1 -1.955 0.295 -4.423
C2 -0.932 1.253 -4.070
O3 -2.461 0.444 -5.530
H4 1.915 -1.892 5.631
C5 -0.409 0.481 -1.717
C6 0.285 -0.042 0.584
C7 0.354 0.729 -0.629
H8 -1.119 -0.331 -1.715
H9 0.576 -2.862 5.015
H10 1.063 1.552 -0.654
H11 -0.415 -0.868 0.622
C12 0.928 -1.846 5.176
C13 -0.286 1.303 -2.894
O14 -2.262 -0.590 -3.633
C15 1.051 0.233 1.660
H16 0.253 -1.359 5.878
H17 -0.751 1.941 -4.877
H18 0.444 2.103 -2.831
H19 1.748 1.063 1.614
C20 1.002 -0.501 2.873
C21 0.974 -1.110 3.918

Bonds of each atom but hydrogen, with their lengths:
N1: C2 1.445, O3 1.226, O14 1.225
C2: N1 1.445, C13 1.343, H17 1.076
O3: N1 1.226
C5: C7 1.352, H8 1.079, C13 1.441
C6: C7 1.439, H11 1.083, C15 1.349
C7: C5 1.352, C6 1.439, H10 1.087
C12: H4 1.088, H9 1.087, H16 1.089, C21 1.458
C13: C2 1.343, C5 1.441, H18 1.085
O14: N1 1.225
C15: C6 1.349, H19 1.085, C20 1.419
C20: C15 1.419, C21 1.210
C21: C12 1.458, C20 1.210

Double bonds: N1=O14, C2=C13, C5=C7, C6=C15
Triple bond: C20#C21

SMILES: CC#C/C=C/C=C/C=C\[N+](=O)[O-]

Atoms in the order of the SMILES: C12, C21, C20, C15, C6, C7, C5, C13, C2, N1, O14, O3

atom x y z
C1 -0.257 -0.997 1.626
H2 0.674 -1.346 2.079
H3 -2.108 -3.301 -0.243
C4 0.315 0.653 -0.390
H5 -1.282 -1.759 -0.848
H6 -0.779 -0.444 2.410
H7 1.632 3.350 -2.028
C8 -1.514 -2.424 -0.029
C9 0.067 -0.078 0.540
H10 0.942 3.341 -0.379
O11 0.240 1.321 -2.617
C12 1.458 2.753 -1.138
H13 2.405 2.430 -0.708
C14 -1.088 -2.181 1.207
H15 -1.336 -2.866 2.008
C16 0.630 1.550 -1.491

Bonds of each atom but hydrogen, with their lengths:
C1: H2 1.093, H6 1.092, C9 1.459, C14 1.506
C4: C9 1.209, C16 1.455
C8: H3 1.081, H5 1.080, C14 1.330
C9: C1 1.459, C4 1.209
O11: C16 1.213
C12: H7 1.086, H10 1.090, H13 1.089, C16 1.502
C14: C1 1.506, C8 1.330, H15 1.083
C16: C4 1.455, O11 1.213, C12 1.502

Double bonds: C8=C14, O11=C16
Triple bond: C4#C9

SMILES: C=CCC#CC(C)=O

Atoms in the order of the SMILES: C8, C14, C1, C9, C4, C16, C12, O11

atom x y z
H1 -2.668 -0.639 -0.101
O2 1.192 1.714 -1.032
H3 -2.952 -1.785 1.223
O4 3.158 -1.068 -1.249
C5 -2.468 -0.853 0.947
H6 -0.664 1.091 2.560
C7 1.468 -0.679 0.417
C8 -0.961 -0.727 1.228
H9 1.864 -1.583 0.880
H10 -0.635 -1.339 2.072
C11 2.231 -0.402 -0.853
H12 -1.042 1.433 0.859
C13 -2.699 0.380 1.849
O14 -0.349 -1.101 -1.050
C15 2.121 0.882 -3.085
C16 -0.001 -0.877 0.091
H17 -3.429 1.115 1.520
C18 1.777 0.839 -1.632
H19 1.843 1.845 -3.501
C20 -1.206 0.743 1.685
H21 3.183 0.686 -3.223
H22 -2.923 0.089 2.874
H23 1.581 0.081 -3.591
H24 1.579 0.152 1.113

Bonds of each atom but hydrogen, with their lengths:
O2: C18 1.212
O4: C11 1.208
C5: H1 1.088, H3 1.086, C8 1.538, C13 1.545
C7: H9 1.090, C11 1.507, C16 1.518, H24 1.090
C8: C5 1.538, H10 1.092, C16 1.496, C20 1.559
C11: O4 1.208, C7 1.507, C18 1.534
C13: C5 1.545, H17 1.087, C20 1.545, H22 1.089
O14: C16 1.214
C15: C18 1.494, H19 1.085, H21 1.089, H23 1.091
C16: C7 1.518, C8 1.496, O14 1.214
C18: O2 1.212, C11 1.534, C15 1.494
C20: H6 1.087, C8 1.559, H12 1.089, C13 1.545

Double bonds: O2=C18, O4=C11, O14=C16

SMILES: CC(=O)C(=O)CC(=O)C1CCC1

Atoms in the order of the SMILES: C15, C18, O2, C11, O4, C7, C16, O14, C8, C20, C13, C5

atom x y z
C1 0.887 0.607 1.735
C2 0.157 -0.663 1.784
H3 -2.205 2.464 -1.992
C4 -1.141 -2.989 1.795
H5 0.219 1.392 1.373
C6 -0.434 -1.713 1.788
H7 3.283 0.506 -1.225
H8 -1.046 3.332 -3.001
H9 -2.218 -2.833 1.781
C10 -1.369 2.345 -2.679
H11 1.745 -1.316 -0.852
Si12 1.979 0.126 -0.669
H13 -1.720 1.794 -3.550
H14 -0.873 -3.575 0.918
C15 0.638 1.032 -1.500
H16 1.224 0.882 2.733
O17 2.041 0.545 0.913
H18 -0.890 -3.566 2.681
C19 -0.275 1.631 -2.032

Bonds of each atom but hydrogen, with their lengths:
C1: C2 1.466, H5 1.092, H16 1.089, O17 1.418
C2: C1 1.466, C6 1.205
C4: C6 1.459, H9 1.088, H14 1.088, H18 1.087
C6: C2 1.205, C4 1.459
C10: H3 1.089, H8 1.087, H13 1.089, C19 1.458
Si12: H7 1.468, H11 1.472, C15 1.819, O17 1.638
C15: Si12 1.819, C19 1.215
O17: C1 1.418, Si12 1.638
C19: C10 1.458, C15 1.215

Triple bonds: C2#C6, C15#C19

SMILES: CC#CCO[SiH2]C#CC

Atoms in the order of the SMILES: C4, C6, C2, C1, O17, Si12, C15, C19, C10